**Computed conformers (isolated molecules, atoms numbered as in the SMILES, hydrogens last, from a machine-learned potential, ±0.4 kJ/mol)**

CC(C)c1cccc(C(=O)OCN(C)C)c1:

| conformer | shape | energy above the lowest (kJ/mol) |
| --- | --- | --- |
| 1 | C1-C2-C4-C5 120°; C7-C8-C9-O10 -180°; C8-C9-O11-C12 178°; C9-O11-C12-N13 -99°; O11-C12-N13-C14 -60° | 0.0 |
| 2 | C1-C2-C4-C5 121°; C7-C8-C9-O10 -1°; C8-C9-O11-C12 177°; C9-O11-C12-N13 -100°; O11-C12-N13-C14 -61° | 0.2 |
| 3 | C1-C2-C4-C5 118°; C7-C8-C9-O10 -1°; C8-C9-O11-C12 -180°; C9-O11-C12-N13 178°; O11-C12-N13-C14 65° | 1.5 |
| 4 | C1-C2-C4-C5 120°; C7-C8-C9-O10 3°; C8-C9-O11-C12 179°; C9-O11-C12-N13 -173°; O11-C12-N13-C14 65° | 1.7 |
| 5 | C1-C2-C4-C5 -61°; C7-C8-C9-O10 -1°; C8-C9-O11-C12 180°; C9-O11-C12-N13 179°; O11-C12-N13-C14 65° | 2.1 |

CC(C)c1cccc(C(=O)OCN)c1:

| conformer | shape | energy above the lowest (kJ/mol) |
| --- | --- | --- |
| 1 | C1-C2-C4-C5 62°; C7-C8-C9-O10 -179°; C8-C9-O11-C12 179°; C9-O11-C12-N13 73°; O11-C12-N13-H27 59° | 0.0 |
| 2 | C1-C2-C4-C5 60°; C7-C8-C9-O10 -179°; C8-C9-O11-C12 -179°; C9-O11-C12-N13 179°; O11-C12-N13-H27 61° | 6.8 |
| 3 | C1-C2-C4-C5 118°; C7-C8-C9-O10 0°; C8-C9-O11-C12 -180°; C9-O11-C12-N13 180°; O11-C12-N13-H27 61° | 6.8 |
| 4 | C1-C2-C4-C5 64°; C7-C8-C9-O10 1°; C8-C9-O11-C12 -180°; C9-O11-C12-N13 -179°; O11-C12-N13-H27 61° | 7.2 |

CC(C)c1cccc(C(=O)OCS)c1:

| conformer | shape | energy above the lowest (kJ/mol) |
| --- | --- | --- |
| 1 | C1-C2-C4-C5 -123°; C7-C8-C9-O10 178°; C8-C9-O11-C12 179°; C9-O11-C12-S13 -78°; O11-C12-S13-H27 79° | 0.0 |
| 2 | C1-C2-C4-C5 121°; C7-C8-C9-O10 3°; C8-C9-O11-C12 -178°; C9-O11-C12-S13 78°; O11-C12-S13-H27 -79° | 0.3 |
| 3 | C1-C2-C4-C5 -63°; C7-C8-C9-O10 178°; C8-C9-O11-C12 179°; C9-O11-C12-S13 -78°; O11-C12-S13-H27 80° | 0.3 |
| 4 | C1-C2-C4-C5 57°; C7-C8-C9-O10 180°; C8-C9-O11-C12 179°; C9-O11-C12-S13 -77°; O11-C12-S13-H27 79° | 0.4 |
| 5 | C1-C2-C4-C5 63°; C7-C8-C9-O10 2°; C8-C9-O11-C12 -178°; C9-O11-C12-S13 77°; O11-C12-S13-H27 -79° | 0.5 |

CCCOC(=O)c1cccc(-c2ccccc2)c1:

| conformer | shape | energy above the lowest (kJ/mol) |
| --- | --- | --- |
| 1 | C1-C2-C3-O4 65°; C2-C3-O4-C5 178°; C3-O4-C5-O6 0°; O4-C5-C7-C8 178°; C10-C11-C12-C13 141° | 0.0 |
| 2 | C1-C2-C3-O4 -63°; C2-C3-O4-C5 180°; C3-O4-C5-O6 0°; O4-C5-C7-C8 0°; C10-C11-C12-C13 38° | 0.2 |
| 3 | C1-C2-C3-O4 -65°; C2-C3-O4-C5 179°; C3-O4-C5-O6 -1°; O4-C5-C7-C8 -1°; C10-C11-C12-C13 142° | 0.2 |
| 4 | C1-C2-C3-O4 -59°; C2-C3-O4-C5 -82°; C3-O4-C5-O6 -2°; O4-C5-C7-C8 1°; C10-C11-C12-C13 142° | 0.7 |
| 5 | C1-C2-C3-O4 178°; C2-C3-O4-C5 83°; C3-O4-C5-O6 0°; O4-C5-C7-C8 -1°; C10-C11-C12-C13 -39° | 0.8 |

CCCOC(=O)c1cccc(C(=O)OC)c1:

| conformer | shape | energy above the lowest (kJ/mol) |
| --- | --- | --- |
| 1 | C1-C2-C3-O4 -63°; C2-C3-O4-C5 175°; C3-O4-C5-O6 0°; O4-C5-C7-C8 179°; C10-C11-C12-O13 -1° | 0.0 |
| 2 | C1-C2-C3-O4 -180°; C2-C3-O4-C5 180°; C3-O4-C5-O6 0°; O4-C5-C7-C8 -180°; C10-C11-C12-O13 0° | 0.8 |
| 3 | C1-C2-C3-O4 -63°; C2-C3-O4-C5 -179°; C3-O4-C5-O6 0°; O4-C5-C7-C8 2°; C10-C11-C12-O13 1° | 0.8 |
| 4 | C1-C2-C3-O4 -177°; C2-C3-O4-C5 -84°; C3-O4-C5-O6 -1°; O4-C5-C7-C8 179°; C10-C11-C12-O13 0° | 0.8 |
| 5 | C1-C2-C3-O4 60°; C2-C3-O4-C5 85°; C3-O4-C5-O6 1°; O4-C5-C7-C8 -178°; C10-C11-C12-O13 -179° | 1.2 |

CCCOC(=O)c1cccc(CC)c1:

| conformer | shape | energy above the lowest (kJ/mol) |
| --- | --- | --- |
| 1 | C1-C2-C3-O4 -63°; C2-C3-O4-C5 179°; C3-O4-C5-O6 0°; O4-C5-C7-C8 0°; C10-C11-C12-C13 -90° | 0.0 |
| 2 | C1-C2-C3-O4 63°; C2-C3-O4-C5 179°; C3-O4-C5-O6 0°; O4-C5-C7-C8 -1°; C10-C11-C12-C13 -92° | 0.0 |
| 3 | C1-C2-C3-O4 64°; C2-C3-O4-C5 -179°; C3-O4-C5-O6 0°; O4-C5-C7-C8 180°; C10-C11-C12-C13 90° | 0.2 |
| 4 | C1-C2-C3-O4 -176°; C2-C3-O4-C5 -84°; C3-O4-C5-O6 -1°; O4-C5-C7-C8 -2°; C10-C11-C12-C13 -90° | 0.7 |
| 5 | C1-C2-C3-O4 -180°; C2-C3-O4-C5 180°; C3-O4-C5-O6 0°; O4-C5-C7-C8 0°; C10-C11-C12-C13 -89° | 0.7 |